## Isomers, calculated (isolated molecules, 298.15 K)

### C7H11NO3 (±0.009 eV)

{"isomer": "O=C[C@H]1CC[C@H]([N+](=O)[O-])CC1", "delta_h_relative_to_the_lowest_isomer_listed_ev": 0.000}
{"isomer": "O=C[C@H]1CC[C@@H]([N+](=O)[O-])CC1", "delta_h_relative_to_the_lowest_isomer_listed_ev": 0.017}

### C6H11NO3 (±0.02 eV)

{"isomer": "CC(C)(CC(N)=O)C(=O)O", "delta_h_relative_to_the_lowest_isomer_listed_ev": 0.000}
{"isomer": "C[C@@H](CCC(=O)O)C(N)=O", "delta_h_relative_to_the_lowest_isomer_listed_ev": 0.021}
{"isomer": "C[C@@H](CCC(N)=O)C(=O)O", "delta_h_relative_to_the_lowest_isomer_listed_ev": 0.048}
{"isomer": "CC(C)(CC(=O)O)C(N)=O", "delta_h_relative_to_the_lowest_isomer_listed_ev": 0.057}
{"isomer": "CC(=O)CC(C)(C)[N+](=O)[O-]", "delta_h_relative_to_the_lowest_isomer_listed_ev": 3.736}
{"isomer": "CC(=O)CC[C@@H](C)[N+](=O)[O-]", "delta_h_relative_to_the_lowest_isomer_listed_ev": 3.740}
{"isomer": "CC(=O)[C@@H](C)CC[N+](=O)[O-]", "delta_h_relative_to_the_lowest_isomer_listed_ev": 3.854}
{"isomer": "CC(=O)C(C)(C)C[N+](=O)[O-]", "delta_h_relative_to_the_lowest_isomer_listed_ev": 3.870}

### C5H8BNO4S (±0.01 eV)

{"isomer": "C=C[C@@H](S/C=C\\B(O)O)[N+](=O)[O-]", "delta_h_relative_to_the_lowest_isomer_listed_ev": 0.000}
{"isomer": "C=C[C@@H](S/C=C/B(O)O)[N+](=O)[O-]", "delta_h_relative_to_the_lowest_isomer_listed_ev": 0.013}

### C8H10N2O2S (±0.02 eV)

{"isomer": "CC(=O)Nc1cscc1NC(C)=O", "delta_h_relative_to_the_lowest_isomer_listed_ev": 0.000}
{"isomer": "COc1ncc(S)cc1NC(C)=O", "delta_h_relative_to_the_lowest_isomer_listed_ev": 0.584}
{"isomer": "O=C(N[C@@H]1CCOC1)c1cnsc1", "delta_h_relative_to_the_lowest_isomer_listed_ev": 1.138}
{"isomer": "CS(=O)(=O)c1ccnc(C2CC2)n1", "delta_h_relative_to_the_lowest_isomer_listed_ev": 2.139}
{"isomer": "c1ncc(O[C@@]23CCSC[C@@H]2O3)[nH]1", "delta_h_relative_to_the_lowest_isomer_listed_ev": 2.231}
{"isomer": "CSNC(=O)NOc1ccccc1", "delta_h_relative_to_the_lowest_isomer_listed_ev": 2.364}
{"isomer": "CS(=O)(=O)c1cnc(C2CC2)cn1", "delta_h_relative_to_the_lowest_isomer_listed_ev": 2.368}
{"isomer": "C[S@@](=O)C/C(=N\\O)c1ccncc1", "delta_h_relative_to_the_lowest_isomer_listed_ev": 3.214}
{"isomer": "CSc1cccc(NC[N+](=O)[O-])c1", "delta_h_relative_to_the_lowest_isomer_listed_ev": 3.534}
{"isomer": "Cc1cc(SCN)ccc1[N+](=O)[O-]", "delta_h_relative_to_the_lowest_isomer_listed_ev": 3.568}
{"isomer": "CSCNc1cccc([N+](=O)[O-])c1", "delta_h_relative_to_the_lowest_isomer_listed_ev": 3.648}
{"isomer": "CSCc1cccc(N[N+](=O)[O-])c1", "delta_h_relative_to_the_lowest_isomer_listed_ev": 4.045}

### C6H7F3O3S (±0.01 eV)

{"isomer": "C=C(/C=C/S(C)(=O)=O)OC(F)(F)F", "delta_h_relative_to_the_lowest_isomer_listed_ev": 0.000}
{"isomer": "C=C(/C=C\\S(C)(=O)=O)OC(F)(F)F", "delta_h_relative_to_the_lowest_isomer_listed_ev": 0.267}

### C10H16FN9O2 (±0.04 eV)

{"isomer": "C[C@@H](Cn1nccc1N)[C@@](O)(/C(F)=C/N)N(O)c1nnn[nH]1", "delta_h_relative_to_the_lowest_isomer_listed_ev": 0.000}
{"isomer": "CN[C@@H](N)[C@](F)(Oc1nnnc(OC)c1NN)c1cc[nH]n1", "delta_h_relative_to_the_lowest_isomer_listed_ev": 0.310}